One bond to hydrogen stretched or pressed: calculated positions (Å) and forces (kcal/mol/Å, ±0.2); atoms in the order of the SMILES, hydrogens last

molecule	bond	relaxed length (Å)	length (Å)	force on H, away from its neighbour (kcal/mol/Å)	energy above the relaxed shape (kcal/mol)
COC(=O)[C@H]1C=CCC[C@H]1CCO	C12–H27	1.095	1.204	-56.8	3.4
O=C[C@H](/C=C/OC(F)(F)F)c1ccco1	C3–H17	1.098	1.427	-96.0	21.7
NC(=O)[C@H](S)c1ccccc1	N1–H13	1.004	1.305	-134.5	27.5
OCc1ccc(Cl)[nH]1	N8–H14	1.004	1.205	-118.3	14.6
C=C[C@@H](C[C@@H](C=C)[C@H]1CO1)c1ccc(Cl)cc1	C7–H26	1.081	1.189	-64.3	3.9
C=C(/C=C\P(C)C)CO	C7–H18	1.089	1.306	-92.1	12.3

COC(=O)[C@H]1C=CCC[C@H]1CCO

atom	x (Å)	y (Å)	z (Å)	Fx (kcal/mol/Å)	Fy (kcal/mol/Å)	Fz (kcal/mol/Å)
C1	-0.117	3.406	0.522	0.5	0.0	0.5
O2	-0.621	2.064	0.505	0.3	-0.4	0.0
C3	0.232	1.143	0.960	-0.5	0.4	-0.2
O4	1.342	1.429	1.355	0.3	-0.1	0.1
C5	-0.315	-0.271	0.902	0.8	-0.1	0.3
C6	-1.810	-0.324	1.054	-0.2	0.1	0.9
C7	-2.642	-0.651	0.067	-0.6	-0.2	-1.1
C8	-2.194	-0.942	-1.334	0.4	0.2	0.8
C9	-0.738	-0.552	-1.557	0.4	0.0	-0.4
C10	0.139	-0.998	-0.388	-0.1	-0.6	0.8
C11	1.624	-0.860	-0.718	2.8	1.4	-1.2
C12	2.583	-1.573	0.225	46.6	7.4	-14.2
O13	2.516	-1.151	1.574	0.9	-1.5	-4.3
H14	0.745	3.493	-0.135	-0.1	-0.1	0.1
H15	-0.934	4.025	0.170	-0.3	0.1	-0.2
H16	0.175	3.685	1.530	-0.2	0.0	-0.3
H17	0.155	-0.777	1.745	-0.3	0.0	0.0
H18	-2.209	-0.102	2.037	0.2	0.0	-0.2
H19	-3.704	-0.710	0.273	0.0	0.1	0.1
H20	-2.840	-0.416	-2.039	-0.2	0.1	-0.2
H21	-2.329	-2.008	-1.539	0.0	-0.4	0.0
H22	-0.663	0.533	-1.668	0.1	0.0	-0.1
H23	-0.369	-0.996	-2.483	-0.2	0.1	0.1
H24	-0.063	-2.059	-0.204	-0.1	-0.1	0.0
H25	1.785	-1.287	-1.712	0.0	0.1	0.4
H26	1.901	0.196	-0.796	-0.2	-0.6	0.1
H27	3.702	-1.445	-0.200	-53.0	-6.7	19.3
H28	2.358	-2.641	0.232	2.7	0.4	-0.6
H29	2.393	-0.194	1.588	0.1	0.2	-0.2

O=C[C@H](/C=C/OC(F)(F)F)c1ccco1

atom	x (Å)	y (Å)	z (Å)	Fx (kcal/mol/Å)	Fy (kcal/mol/Å)	Fz (kcal/mol/Å)
O1	0.184	-1.319	3.242	0.1	1.6	-0.1
C2	-0.063	-1.788	2.163	6.2	-6.9	-4.1
C3	0.510	-1.265	0.850	51.7	-47.7	-19.1
C4	1.234	0.035	1.045	1.4	-9.1	-0.9
C5	1.113	1.054	0.209	-0.1	1.2	-1.5
O6	1.861	2.202	0.425	-0.6	-1.8	0.7
C7	1.444	3.296	-0.239	-0.8	1.4	-0.5
F8	1.469	3.124	-1.563	0.2	-0.1	0.2
F9	0.196	3.636	0.083	0.3	-0.2	-0.1
F10	2.249	4.292	0.071	-0.1	-0.3	-0.1
C11	-0.551	-1.245	-0.192	6.0	-6.1	-4.3
C12	-0.669	-1.811	-1.420	-1.1	0.8	0.0
C13	-1.940	-1.396	-1.935	0.7	-0.2	0.1
C14	-2.494	-0.616	-0.978	-0.4	0.2	-0.5
O15	-1.664	-0.510	0.094	0.7	0.5	2.3
H16	-0.721	-2.668	2.053	-0.3	1.1	-0.3
H17	1.440	-2.269	0.445	-64.0	66.0	27.8
H18	1.871	0.125	1.913	0.0	-0.2	0.4
H19	0.483	1.061	-0.669	0.1	0.0	-0.2
H20	0.062	-2.438	-1.899	0.1	-0.1	0.3
H21	-2.376	-1.645	-2.885	-0.3	-0.1	-0.2
H22	-3.424	-0.084	-0.904	0.1	-0.1	0.2

NC(=O)[C@H](S)c1ccccc1

atom	x (Å)	y (Å)	z (Å)	Fx (kcal/mol/Å)	Fy (kcal/mol/Å)	Fz (kcal/mol/Å)
N1	0.826	1.658	1.538	66.9	71.2	71.1
C2	-0.176	0.971	2.132	7.2	6.9	8.1
O3	-0.442	1.082	3.313	-2.2	-1.6	0.6
C4	-1.031	0.106	1.193	-0.6	0.7	-1.2
S5	-1.542	-1.420	2.040	0.3	-0.1	0.1
C6	-0.392	-0.226	-0.130	0.4	0.1	-1.4
C7	0.678	-1.122	-0.209	-0.2	0.0	-0.3
C8	1.281	-1.388	-1.432	-0.2	0.0	-0.1
C9	0.823	-0.767	-2.591	0.5	-0.3	0.1
C10	-0.241	0.122	-2.520	-0.7	0.8	-0.3
C11	-0.844	0.391	-1.295	-0.2	-0.4	0.0
H12	1.094	1.476	0.590	5.1	2.3	-1.6
H13	1.573	2.418	2.292	-77.4	-79.3	-76.2
H14	-1.926	0.703	1.004	0.5	0.0	0.2
H15	-1.642	-0.836	3.241	0.0	0.2	0.0
H16	1.023	-1.615	0.688	0.2	0.0	0.3
H17	2.105	-2.085	-1.481	0.2	-0.2	0.0
H18	1.290	-0.980	-3.542	0.1	0.0	0.1
H19	-0.607	0.605	-3.416	0.2	-0.2	0.5
H20	-1.676	1.081	-1.242	0.0	0.1	0.0

OCc1ccc(Cl)[nH]1

atom	x (Å)	y (Å)	z (Å)	Fx (kcal/mol/Å)	Fy (kcal/mol/Å)	Fz (kcal/mol/Å)
O1	-2.222	-0.321	-1.269	-0.8	0.3	0.5
C2	-1.657	-0.718	-0.023	0.0	0.3	-0.4
C3	-0.262	-0.237	0.147	-3.6	2.1	-1.3
C4	0.896	-0.900	0.477	1.7	1.6	0.0
C5	1.954	0.053	0.514	-1.3	-1.9	0.1
C6	1.392	1.259	0.197	-1.3	4.6	-1.7
Cl7	2.101	2.802	0.030	0.4	0.2	0.2
N8	0.055	1.091	-0.014	-70.1	77.8	-34.7
H9	-1.660	-0.664	-1.966	0.5	-0.2	-0.3
H10	-2.318	-0.292	0.731	0.1	0.1	0.0
H11	-1.668	-1.803	0.096	-0.1	-0.4	0.1
H12	0.973	-1.954	0.680	-0.1	-0.4	0.0
H13	2.991	-0.118	0.739	0.3	0.1	0.1
H14	-0.701	1.946	-0.401	74.2	-84.2	37.4

C=C[C@@H](C[C@@H](C=C)[C@H]1CO1)c1ccc(Cl)cc1

atom	x (Å)	y (Å)	z (Å)	Fx (kcal/mol/Å)	Fy (kcal/mol/Å)	Fz (kcal/mol/Å)
C1	3.286	-1.056	-1.263	0.8	-0.4	-0.3
C2	2.259	-1.553	-0.577	-0.5	0.2	0.5
C3	0.892	-0.934	-0.424	0.5	0.0	-0.7
C4	0.519	-0.871	1.063	0.2	0.0	0.4
C5	-0.911	-0.380	1.325	0.0	0.2	0.1
C6	-1.918	-1.309	0.720	-2.6	-2.7	-1.4
C7	-2.751	-0.972	-0.265	-37.7	-39.7	-21.5
C8	-1.094	-0.228	2.818	-0.2	0.2	0.3
C9	-2.348	-0.505	3.512	0.0	-0.3	-0.3
O10	-1.257	-1.435	3.568	-0.1	0.3	-0.3
C11	0.763	0.405	-1.107	-0.7	-0.8	-0.6
C12	0.018	0.530	-2.278	0.2	-0.3	0.2
C13	-0.107	1.752	-2.931	-0.3	-0.2	-0.2
C14	0.523	2.866	-2.399	0.5	-0.1	0.7
Cl15	0.378	4.395	-3.200	-0.1	0.3	-0.1
C16	1.273	2.774	-1.233	0.0	0.2	-0.1
C17	1.387	1.544	-0.597	0.1	0.7	-0.2
H18	4.225	-1.589	-1.312	-0.5	0.3	0.1
H19	3.218	-0.117	-1.795	-0.1	0.1	0.0
H20	2.382	-2.502	-0.064	0.0	0.0	0.0
H21	0.177	-1.612	-0.903	0.0	0.1	0.1
H22	1.224	-0.220	1.587	-0.2	-0.1	-0.1
H23	0.632	-1.866	1.501	-0.1	0.2	-0.1
H24	-1.034	0.612	0.880	0.2	0.2	-0.1
H25	-1.937	-2.317	1.123	0.3	0.3	0.0
H26	-3.523	-1.755	-0.718	41.7	42.5	24.4
H27	-2.748	0.026	-0.684	-1.7	-0.9	-1.3
H28	-0.411	0.477	3.283	0.0	-0.3	-0.1
H29	-2.563	-0.003	4.446	0.0	0.1	0.1
H30	-3.202	-0.845	2.940	0.2	0.1	0.1
H31	-0.474	-0.343	-2.688	0.0	0.2	0.1
H32	-0.685	1.842	-3.838	0.0	0.0	-0.1
H33	1.759	3.652	-0.835	-0.1	-0.2	-0.1
H34	1.982	1.474	0.303	0.3	0.0	0.3

C=C(/C=C\P(C)C)CO

atom	x (Å)	y (Å)	z (Å)	Fx (kcal/mol/Å)	Fy (kcal/mol/Å)	Fz (kcal/mol/Å)
C1	2.991	-0.583	1.527	-0.2	0.6	0.2
C2	1.778	-0.229	1.072	0.2	0.3	0.4
C3	1.130	-1.104	0.093	-0.6	-0.4	-0.6
C4	-0.045	-0.990	-0.555	0.4	0.2	0.2
P5	-1.313	0.298	-0.401	-0.1	-1.8	3.6
C6	-1.070	1.185	-1.990	-1.6	-0.8	-1.0
C7	-2.785	-0.704	-0.835	-15.0	-50.4	59.4
C8	1.150	1.049	1.568	0.5	0.0	0.3
O9	0.052	0.833	2.433	0.1	-0.1	0.1
H10	3.516	0.030	2.247	0.0	-0.2	-0.2
H11	3.476	-1.489	1.192	0.2	-0.4	0.0
H12	1.725	-1.980	-0.152	0.0	0.0	0.0
H13	-0.280	-1.784	-1.260	-0.1	0.1	0.0
H14	-1.038	0.496	-2.835	0.1	-0.1	-0.2
H15	-1.890	1.888	-2.135	0.2	0.0	0.0
H16	-0.138	1.746	-1.954	0.3	0.1	0.3
H17	-2.634	-1.261	-1.761	-0.8	-3.3	3.0
H18	-3.045	-1.542	0.133	18.0	58.8	-68.5
H19	-3.645	-0.044	-0.955	-1.1	-2.8	3.4
H20	1.898	1.599	2.138	-0.4	-0.1	-0.3
H21	0.854	1.676	0.720	0.0	0.0	-0.1
H22	-0.731	0.771	1.871	0.0	0.1	-0.1